# Electron affinities of radicals, calculated (isolated molecules, 298.15 K, ±0.6 kcal/mol)

radical: anion | electron affinity (kcal/mol)
N#C[C](Cl)CO: N#C[C-](Cl)CO | 51.1
N#CC(Cl)C[O]: N#CC(Cl)C[O-] | 67.0
[C]#CC1CCCC(C2CC2)O1: [C-]#CC1CCCC(C2CC2)O1 | 73.4
CSCOC1=c2cc(NN)nnc2=N[N]1: CSCOc1[n-]nc2nnc(NN)cc12 | 67.6
CSCOc1[nH]nc2nnc([N]N)cc12: CSCOc1[nH]nc2nnc([N-]N)cc12 | 41.7
CSCOc1[nH]nc2nnc(N[NH])cc12: CSCOc1[nH]nc2nnc(N[NH-])cc12 | 30.8
CP(C)[N]C(B(O)O)n1nnc(C(F)F)n1: CP(C)[N-]C(B(O)O)n1nnc(C(F)F)n1 | 54.5
CP(C)NC(B([O])O)n1nnc(C(F)F)n1: CP(C)NC(B([O-])O)n1nnc(C(F)F)n1 | 94.2
[CH2]S(=O)(=O)c1ccc2nc(Cl)[nH]c2c1: [CH2-]S(=O)(=O)c1ccc2nc(Cl)[nH]c2c1 | 57.4
CS(=O)(=O)c1ccc2c(c1)[N]C(Cl)=N2: CS(=O)(=O)c1ccc2nc(Cl)[n-]c2c1 | 94.5
CON1CC[C](C#N)C1: CON1CC[C-](C#N)C1 | 32.1
C=Cc1ccc(C([O])=O)nn1: C=Cc1ccc(C(=O)[O-])nn1 | 88.3